**Electron affinities of radicals (computed, isolated molecules, 298.15 K, from a machine-learned potential, ±0.02 eV)**

radical,anion,electron affinity (eV)
[NH]c1ccc(C2C=C2)cc1,[NH-]c1ccc(C2C=C2)cc1,1.391
COC(=O)[C](N)C(=O)OCBr,COC(=O)[C-](N)C(=O)OCBr,2.141
COC(=O)C([NH])C(=O)OCBr,COC(=O)C([NH-])C(=O)OCBr,1.830
[NH]C(=O)C(OC(F)(F)F)C(=O)c1cccnn1,[NH-]C(=O)C(OC(F)(F)F)C(=O)c1cccnn1,3.708
NC(=O)[C](OC(F)(F)F)C(=O)c1cccnn1,NC(=O)[C-](OC(F)(F)F)C(=O)c1cccnn1,3.385